A relaxed molecule: calculated positions (Å); atoms in the order of the SMILES, hydrogens last

atom x y z
N1 -0.716 -0.853 0.632
C2 0.333 -0.629 -0.040
C3 0.928 0.701 -0.447
C4 0.274 1.868 0.187
C5 -0.640 2.773 -0.242
C6 -0.897 3.646 0.866
C7 -0.121 3.198 1.880
O8 0.600 2.113 1.488
O9 1.098 -1.625 -0.526
C10 0.658 -2.954 -0.245
C11 -0.440 -3.395 -1.173
F12 0.045 -3.497 -2.468
H13 -1.139 0.026 0.914
H14 0.849 0.782 -1.532
H15 1.992 0.680 -0.209
H16 -1.073 2.816 -1.225
H17 -1.565 4.489 0.898
H18 0.032 3.521 2.892
H19 1.538 -3.577 -0.389
H20 0.309 -3.018 0.784
H21 -1.263 -2.685 -1.172
H22 -0.800 -4.379 -0.871

Bonds of each atom but hydrogen, with their lengths:
N1: C2 1.266, H13 1.015
C2: N1 1.266, C3 1.513, O9 1.347
C3: C2 1.513, C4 1.480, H14 1.091, H15 1.090
C4: C3 1.480, C5 1.356, O8 1.363
C5: C4 1.356, C6 1.434, H16 1.075
C6: C5 1.434, C7 1.353, H17 1.076
C7: C6 1.353, O8 1.360, H18 1.073
O8: C4 1.363, C7 1.360
O9: C2 1.347, C10 1.428
C10: O9 1.428, C11 1.504, H19 1.088, H20 1.088
C11: C10 1.504, F12 1.387, H21 1.087, H22 1.090
F12: C11 1.387

Double bond: N1=C2
Aromatic bonds: C4:C5, C4:O8, C5:C6, C6:C7, C7:O8

SMILES: N=C(Cc1ccco1)OCCF